Computed bonds broken and formed (isolated molecules, 298.15 K, bond dissociation enthalpies in kcal/mol, machine-learned potential, ±0.5 kcal/mol)

CCc1cccc(N)c1 + C → CCc1cccc(NC)c1 + [H][H]; broken N-H in CCc1cccc(N)c1 90.7, C-H in C 104.7; formed N-C in CCc1cccc(NC)c1 71.8, H-H in [H][H] 104.1; ΔH 195.4 - 175.9 = 19.5 kcal/mol

COc1cccc(F)c1 + F → FCOc1cccc(F)c1 + [H][H]; broken C-H in COc1cccc(F)c1 97.9, F-H in F 136.3; formed C-F in FCOc1cccc(F)c1 115.4, H-H in [H][H] 104.1; ΔH 234.2 - 219.5 = 14.7 kcal/mol

COc1cccc(N)c1 + CCl → C + COc1cc(N)cc(Cl)c1; broken H-C in COc1cccc(N)c1 112.3, C-Cl in CCl 83.6; formed H-C in C 104.7, C-Cl in COc1cc(N)cc(Cl)c1 96.9; ΔH 195.9 - 201.6 = -5.7 kcal/mol